Electron affinities of radicals (calculated, isolated molecules, 298.15 K, machine-learned potential, ±0.5 kcal/mol):

{"radical": "C[C](C#N)CC(=O)O", "anion": "C[C-](C#N)CC(=O)O", "electron_affinity_kcal_per_mol": 40.4}
{"radical": "CC(C#N)[CH]C(=O)O", "anion": "CC(C#N)[CH-]C(=O)O", "electron_affinity_kcal_per_mol": 54.6}
{"radical": "CC(C#N)CC([O])=O", "anion": "CC(C#N)CC(=O)[O-]", "electron_affinity_kcal_per_mol": 91.5}